Computed bond strengths of N#CCC1=CC(c2ccc(F)cc2)C1 (gas phase, 298.15 K, ±2 kJ/mol)

bond: radicals formed | bond dissociation enthalpy (kJ/mol)
C-F: N#CCC1=CC(c2cc[c]cc2)C1 + fluorine atom ([F]) | 529.9
C-H: N#CCC1=CC(c2c[c]c(F)cc2)C1 + hydrogen atom ([H]) | 481.6
C-H: N#CCC1=CC(c2[c]cc(F)cc2)C1 + hydrogen atom ([H]) | 472.6
C-H: N#CCC1=[C]C(c2ccc(F)cc2)C1 + hydrogen atom ([H]) | 469.4
C-C: [C]#N + [CH2]C1=CC(c2ccc(F)cc2)C1 | 438.9
C-C: [CH2]C#N + Fc1ccc(C2C=[C]C2)cc1 | 403.4
C-C: N#CCC1=C[CH]C1 + Fc1cc[c]cc1 | 401.8
C-H: N#CCC1=CC(c2ccc(F)cc2)[CH]1 + hydrogen atom ([H]) | 383.1
C-H: N#CCC1=C[C](c2ccc(F)cc2)C1 + hydrogen atom ([H]) | 342.6
C-H: N#C[CH]C1=CC(c2ccc(F)cc2)C1 + hydrogen atom ([H]) | 336.2